**Deprotonation enthalpies (computed, gas phase, 298.15 K, ±0.02 eV)**

C=CCC(O)CN(C)C

ion formed: atom, deprotonation enthalpy (eV)
C=CCC([O-])CN(C)C: O, 16.091

CC#CC(O)CC(C)=O

[CH2-]C(=O)CC(O)C#CC: C, 15.353
CC#CC(O)[CH-]C(C)=O: C, 15.414
CC#CC([O-])CC(C)=O: O, 15.688

CC(CCCO)C(=O)O

CC(CCCO)C(=O)[O-]: O, 14.468
C[C-](CCCO)C(=O)O: C, 15.879

NS(=O)(=O)C1CC1

[NH-]S(=O)(=O)C1CC1: N, 15.006
NS(=O)(=O)[C-]1CC1: C, 16.187

CCC=NC(C)=O

[CH2-]C(=O)N=CCC: C, 15.810

CC(=O)C1COC(O)C1

[CH2-]C(=O)C1COC(O)C1: C, 15.119
CC(=O)C1COC([O-])C1: O, 15.500
CC(=O)[C-]1COC(O)C1: C, 15.560